## Electron affinities of radicals (calculated, isolated molecules, 298.15 K, from a machine-learned potential, ±2 kJ/mol)

radical	anion	electron affinity (kJ/mol)
Cc1ccnn1C(CO)[N]c1cc[nH]c1	Cc1ccnn1C(CO)[N-]c1cc[nH]c1	151
CO[CH]C(=O)Nc1cccc(-c2ccccc2)c1	CO[CH-]C(=O)Nc1cccc(-c2ccccc2)c1	152
CC(=O)OCC(C)[CH]C(N)=O	CC(=O)OCC(C)[CH-]C(N)=O	167
[CH2]C(=O)NC1CCCC([N+](=O)[O-])O1	[CH2-]C(=O)NC1CCCC([N+](=O)[O-])O1	187
[CH2]C(=O)Oc1c[nH]c2cc(S)ccc12	[CH2-]C(=O)Oc1c[nH]c2cc(S)ccc12	210
Cc1ccnn1C(CO)NC1=C[N]C=C1	Cc1ccnn1C(CO)Nc1cc[n-]c1	220
CC(=O)Oc1c[nH]c2cc([S])ccc12	CC(=O)Oc1c[nH]c2cc([S-])ccc12	220
[CH2]C(=O)OCC(C)CC(N)=O	[CH2-]C(=O)OCC(C)CC(N)=O	223
[CH2]C(=O)Nc1ccncc1Cl	[CH2-]C(=O)Nc1ccncc1Cl	228
CC(=O)c1nc(C[O])cs1	CC(=O)c1nc(C[O-])cs1	238
[CH2]C(=O)c1nc(CO)cs1	[CH2-]C(=O)c1nc(CO)cs1	240
Cc1ccnn1C(C[O])Nc1cc[nH]c1	Cc1ccnn1C(C[O-])Nc1cc[nH]c1	249
CC(=O)OC1=C[N]c2cc(S)ccc21	CC(=O)Oc1c[n-]c2cc(S)ccc12	262
[NH]c1ncno1	[NH-]c1ncno1	271
[O]c1ccc(C=O)s1	O=Cc1ccc([O-])s1	280
COCC(=O)[N]c1cccc(-c2ccccc2)c1	COCC(=O)[N-]c1cccc(-c2ccccc2)c1	283
CC(=O)OCC(C)CC([NH])=O	CC(=O)OCC(C)CC([NH-])=O	291
CC(=O)[N]c1ccncc1Cl	CC(=O)[N-]c1ccncc1Cl	323
CC(=O)[N]C1CCCC([N+](=O)[O-])O1	CC(=O)[N-]C1CCCC([N+](=O)[O-])O1	328